Calculated heats of reaction (gas phase, 298.15 K, machine-learned potential, ±3 kJ/mol):

reaction	ΔH (kJ/mol)
CSC1CC1C(C)(C)C + methane (C) = isobutane (CC(C)C) + CSC1CC1C	19.9
CSC1CC1C(C)(C)C + hydrogen ([H][H]) = CSC(C)CC(C)(C)C	-139.4
CSC1CC1C(C)(C)C + methane (C) = ethane (CC) + CSC1CC1C(C)C	16.5
CSC1CC1C(C)(C)C + chlorine (ClCl) = CSC1CC1(Cl)C(C)(C)C + hydrogen chloride (Cl)	-116.0